**Isomers, computed (isolated molecules, 298.15 K)**

**C6H7N5O2S (±0.2 kcal/mol)**

isomer: ΔH relative to the lowest isomer listed (kcal/mol)
- O=[N+]([O-])[C@H]1CS[C@@H]1/C=C/c1nn[nH]n1: 0.0
- O=[N+]([O-])[C@H]1CS[C@@H]1/C=C\c1nn[nH]n1: 1.0
- O=[N+]([O-])[C@H]1CS[C@H]1/C=C/c1nn[nH]n1: 1.2
- O=[N+]([O-])[C@H]1CS[C@H]1/C=C\c1nn[nH]n1: 1.9

**C4H7ClO (±0.3 kcal/mol)**

- CCCC(=O)Cl: 0.0
- CCC(=O)CCl: 8.4
- CC/C(O)=C/Cl: 15.0
- C/C(O)=C/CCl: 15.1
- C=C(O)CCCl: 17.1
- C/C=C/[C@H](O)Cl: 19.2
- C=C[C@H](O)CCl: 22.3
- OCC/C=C/Cl: 24.6
- OC/C=C/CCl: 25.2
- C=COCCCl: 29.8
- CO/C=C/CCl: 30.6
- COC/C=C/Cl: 35.8

**C10H17OP (±0.2 kcal/mol)**

- C=CO[C@H](/C=C\P(C)C)C1CC1: 0.0
- C=CO[C@H](/C=C/P(C)C)C1CC1: 0.2

**C16H27ClNO4PS (±0.3 kcal/mol)**

- CC[C@H](C(=O)Nc1coc(C(C)(C)CC)c1Cl)[P@@](C)CS(C)(=O)=O: 0.0
- CC[C@H](C(=O)Nc1coc(C(C)(C)CC)c1Cl)[P@](C)CS(C)(=O)=O: 0.6

**C12H16O (±0.6 kcal/mol)**

- Cc1ccc([C@H]2CC[C@@H](O)C2)cc1: 0.0
- phenoxycyclohexane, c1ccc(OC2CCCCC2)cc1: 3.5
- OC[C@H]1CC[C@@H](c2ccccc2)C1: 4.6
- (4-methoxyphenyl)cyclopentane, COc1ccc(C2CCCC2)cc1: 12.0
- CO[C@H]1CC[C@@H](c2ccccc2)C1: 12.1
- OCC[C@H]1CC[C@@H]1c1ccccc1: 20.7
- CC[C@H]1CC[C@@H]1Oc1ccccc1: 24.2
- C=C(C)[C@H]1CC[C@H](c2ccco2)C1: 27.2
- CC(C)[C@H]1C[C@@H]1Oc1ccccc1: 28.4
- C=CC[C@H]1CC[C@H](c2ccco2)C1: 30.0
- COC[C@H]1CC[C@@H]1c1ccccc1: 31.3
- c1coc([C@H]2CC[C@@H](C3CC3)C2)c1: 36.0

**C5H8N2O2 (±0.4 kcal/mol)**

- CC(=O)OCNCC#N: 0.0
- CC(=O)ONCCC#N: 28.5